**Electron affinities of radicals (computed, gas phase, 298.15 K, ±3 kJ/mol)**

| radical | anion | electron affinity (kJ/mol) |
| --- | --- | --- |
| [CH2]C(=O)OCC=Cc1cccc(OC(C)=O)c1 | [CH2-]C(=O)OCC=Cc1cccc(OC(C)=O)c1 | 191.2 |
| [CH2]C(=O)Oc1cccc(C=CCOC(C)=O)c1 | [CH2-]C(=O)Oc1cccc(C=CCOC(C)=O)c1 | 222.3 |
| [C]#CCCOS(=O)(=O)OC | [C-]#CCCOS(=O)(=O)OC | 343.0 |